Relaxed molecules: calculated positions (Å); atoms in no particular order

atom x y z
C1 -1.413 0.832 -1.156
O2 -0.651 -1.686 -2.577
C3 1.963 -0.623 1.361
C4 2.166 0.817 1.753
H5 2.048 -1.203 2.285
C6 -1.751 1.941 -0.205
H7 -2.769 1.837 0.169
H8 -1.071 1.873 0.647
H9 -0.492 -0.772 -2.851
H10 -1.249 -2.615 -0.907
H11 2.787 -0.937 0.720
O12 3.449 1.068 2.076
H13 -2.791 -0.762 -1.360
H14 3.488 1.997 2.338
H15 -2.128 -0.626 0.260
C16 -1.874 -0.571 -0.798
C17 0.637 -0.829 0.705
H18 1.329 -1.850 -0.991
O19 -0.787 1.039 -2.178
O20 1.307 1.659 1.806
H21 -0.211 -0.416 1.237
C22 0.472 -1.443 -0.465
H23 -1.616 2.903 -0.691
C24 -0.845 -1.636 -1.176

Bonds of each atom but hydrogen, with their lengths:
C1: C6 1.500, C16 1.520, O19 1.216
O2: H9 0.967, C24 1.415
C3: C4 1.506, H5 1.094, H11 1.090, C17 1.494
C4: C3 1.506, O12 1.347, O20 1.204
C6: C1 1.500, H7 1.090, H8 1.092, H23 1.086
O12: C4 1.347, H14 0.966
C16: C1 1.520, H13 1.092, H15 1.089, C24 1.528
C17: C3 1.494, H21 1.083, C22 1.332
O19: C1 1.216
O20: C4 1.204
C22: C17 1.332, H18 1.085, C24 1.509
C24: O2 1.415, H10 1.093, C16 1.528, C22 1.509

Double bonds: C1=O19, C4=O20, C17=C22

SMILES: CC(=O)C[C@@H](O)/C=C/CC(=O)O

Atoms in the order of the SMILES: C6, C1, O19, C16, C24, O2, C22, C17, C3, C4, O20, O12


atom x y z
H1 -3.280 -0.320 -0.484
O2 0.884 0.737 1.863
C3 0.174 0.631 -2.298
H4 1.296 1.370 -0.665
C5 1.641 0.746 3.050
C6 0.605 0.616 -1.023
C7 0.149 -0.447 -0.067
H8 -2.701 -1.210 -2.698
H9 0.628 -1.309 1.845
H10 0.240 -1.416 -0.574
C11 -1.935 -0.693 -2.133
H12 2.703 0.577 2.841
C13 0.983 -0.500 1.193
C14 -1.306 -0.206 0.208
C15 -0.860 -0.230 -2.825
H16 -1.596 0.126 1.197
H17 2.032 -0.706 0.941
H18 1.518 1.723 3.507
H19 1.295 -0.025 3.746
C20 -2.232 -0.403 -0.748
H21 -0.845 -0.412 -3.893
H22 0.604 1.350 -2.984

Bonds of each atom but hydrogen, with their lengths:
O2: C5 1.408, C13 1.410
C3: C6 1.346, C15 1.445, H22 1.083
C5: O2 1.408, H12 1.095, H18 1.086, H19 1.095
C6: C3 1.346, H4 1.084, C7 1.501
C7: C6 1.501, H10 1.097, C13 1.512, C14 1.500
C11: H8 1.083, C15 1.360, C20 1.446
C13: O2 1.410, C7 1.512, H9 1.098, H17 1.098
C14: C7 1.500, H16 1.083, C20 1.345
C15: C3 1.445, C11 1.360, H21 1.084
C20: H1 1.084, C11 1.446, C14 1.345

Double bonds: C3=C6, C11=C15, C14=C20

SMILES: COCC1C=CC=CC=C1

Atoms in the order of the SMILES: C5, O2, C13, C7, C6, C3, C15, C11, C20, C14